Calculated electron affinities of radicals (gas phase, 298.15 K, ±0.02 eV)

| radical | anion | electron affinity (eV) |
| --- | --- | --- |
| [NH]Cc1ccoc1N | [NH-]Cc1ccoc1N | 1.294 |
| [NH]c1occc1CN | [NH-]c1occc1CN | 1.382 |
| [CH2]C(=O)Nc1ccncc1-c1ccccc1 | [CH2-]C(=O)Nc1ccncc1-c1ccccc1 | 2.200 |
| CC(=O)[N]c1ccncc1-c1ccccc1 | CC(=O)[N-]c1ccncc1-c1ccccc1 | 3.115 |
| O=[N+]([O-])c1ccc(C2=CC=C(CCO)[N]2)cc1 | O=[N+]([O-])c1ccc(-c2ccc(CCO)[n-]2)cc1 | 3.084 |
| CN(C)C=CCO[O] | CN(C)C=CCO[O-] | 1.182 |
| [CH2]C(=O)c1coc(S(C)(=O)=O)n1 | [CH2-]C(=O)c1coc(S(C)(=O)=O)n1 | 2.519 |
| [CH2]S(=O)(=O)c1nc(C(C)=O)co1 | [CH2-]S(=O)(=O)c1nc(C(C)=O)co1 | 2.984 |
| CN(C)C1[CH]C(=O)N(C(C)(C)C)CC1 | CN(C)C1[CH-]C(=O)N(C(C)(C)C)CC1 | 1.645 |
| [O]C(=O)Cc1cccc(P(=O)(O)O)c1 | O=C([O-])Cc1cccc(P(=O)(O)O)c1 | 4.074 |
| O=C(O)[CH]c1cccc(P(=O)(O)O)c1 | O=C(O)[CH-]c1cccc(P(=O)(O)O)c1 | 2.558 |
| [O]P(=O)(O)c1cccc(CC(=O)O)c1 | O=C(O)Cc1cccc(P(=O)([O-])O)c1 | 4.572 |
| COC(=O)[C]1CCN(C2CC2)C(=O)C1 | COC(=O)[C-]1CCN(C2CC2)C(=O)C1 | 1.805 |
| COC(=O)C1[CH]C(=O)N(C2CC2)CC1 | COC(=O)C1[CH-]C(=O)N(C2CC2)CC1 | 1.749 |
| N#C[C]1CC(Br)CCC1=O | N#C[C-]1CC(Br)CCC1=O | 2.945 |
| N#CC1CC(Br)C[CH]C1=O | N#CC1CC(Br)C[CH-]C1=O | 2.561 |
| [NH]C(=O)C1CCC(=O)C(S)C1 | [NH-]C(=O)C1CCC(=O)C(S)C1 | 3.446 |
| NC(=O)[C]1CCC(=O)C(S)C1 | NC(=O)[C-]1CCC(=O)C(S)C1 | 1.996 |
| NC(=O)C1CCC(=O)[C](S)C1 | NC(=O)C1CCC(=O)[C-](S)C1 | 1.835 |
| NC(=O)C1CCC(=O)C([S])C1 | NC(=O)C1CCC(=O)C([S-])C1 | 2.859 |